Calculated electron affinities of radicals (isolated molecules, 298.15 K, from a machine-learned potential, ±2 kJ/mol)

radical	anion	electron affinity (kJ/mol)
[C]#CN1CCN(C=O)CC1	[C-]#CN1CCN(C=O)CC1	230.1
O=Cc1cc([S])on1	O=Cc1cc([S-])on1	311.3
CC1C[C](Cl)C(=O)O1	CC1C[C-](Cl)C(=O)O1	187.7
CC(C)(C)C1[CH]C(=O)N(C(F)(F)F)CC1	CC(C)(C)C1[CH-]C(=O)N(C(F)(F)F)CC1	195.3